A distorted molecule, calculated positions (nm) and forces (kJ/mol/nm, ±9). Atoms in the order of the SMILES, hydrogens last

# CP(C)COC(=O)C[N+](=O)[O-]

Energy above the relaxed shape: 42.1 kJ/mol

21
positions, forces
C -0.1019 -0.0556 -0.1812 -2265 1765 -804
P 0.0607 -0.1268 -0.1757 1062 -585 -436
C 0.1662 0.0233 -0.1856 -131 -1163 -1510
C 0.0759 -0.1634 0.0027 -356 -755 875
O 0.0436 -0.0492 0.0881 1032 57 -263
C -0.0743 -0.0454 0.1468 1362 1253 -519
O -0.1554 -0.1300 0.1435 -1921 -1764 186
C -0.0947 0.0834 0.2209 267 33 1966
N -0.0106 0.1946 0.1734 -1379 97 -3380
O 0.0833 0.2345 0.2346 944 283 1174
O -0.0436 0.2351 0.0587 302 -292 1365
H -0.1134 0.0361 -0.1149 109 -1015 -659
H -0.1806 -0.1292 -0.1545 548 342 -5
H -0.1312 -0.0202 -0.2880 747 -592 1607
H 0.2682 -0.0021 -0.1659 661 -286 -37
H 0.1373 0.0934 -0.1155 -712 1565 1302
H 0.1589 0.0645 -0.2873 36 -79 325
H 0.1799 -0.1924 0.0274 -547 309 -142
H 0.0090 -0.2486 0.0317 515 733 -327
H -0.1989 0.1110 0.2175 -94 194 -237
H -0.0661 0.0690 0.3269 -180 -96 -485